## Calculated enthalpies of isomers (gas phase, 298.15 K)

### C8H12N2S (±2 kJ/mol)

isomer: ΔH relative to the lowest isomer listed (kJ/mol)
CSCNc1cccc(N)c1: 0.0
NCCNc1cccc(S)c1: 8.7
CSc1cccc(NCN)c1: 9.5
NCc1cccc(NCS)c1: 12.4
CSc1cccnc1N(C)C: 43.9
CSc1ncccc1N(C)C: 48.2

### C7H11ClF3N (±0.9 kJ/mol)

FC(F)(F)[C@@H]1CCC[C@H](Cl)CN1: 0.0
FC(F)(F)[C@@H]1CCC[C@@H](Cl)CN1: 3.1

### C12H14N2O (±1 kJ/mol)

CC(=O)[C@@H]1CCC[C@H]1C#Cc1c[nH]cn1: 0.0
CC(=O)[C@@H]1CCC[C@@H]1C#Cc1c[nH]cn1: 3.2

### C9H16O (±0.8 kJ/mol)

OC[C@]12CCC[C@H]1CCC2: 0.0
OC[C@]12CCC[C@@H]1CCC2: 49.4

### C18H27N5O (±4 kJ/mol)

CC(C)(C)[C@@H]1CO[C@@H]2[C@H](CNC[C@@H]2/C=N\C=C/c2cncnn2)C1: 0.0
c1cc2c(nn1)C[C@@H](N[C@@H]1O[C@H]3NCC[C@H]3[C@@H]3CC[C@@H]31)CCNC2: 27.4

### C8H11FO (±0.8 kJ/mol)

C=C[C@@H]1CCC(=O)[C@@H](F)C1: 0.0
C=C[C@@H]1CCC(=O)[C@H](F)C1: 2.1

### C11H16N2 (±1 kJ/mol)

CN(/C=C/CN)Cc1ccccc1: 0.0
CN(/C=C\CN)Cc1ccccc1: 16.5

### C11H13FO (±1 kJ/mol)

CC/C=C/OCc1ccc(F)cc1: 0.0
CC/C=C\OCc1ccc(F)cc1: 3.1